**Isomers, computed (gas phase, 298.15 K)**

C8H12O2 (±0.5 kcal/mol):

| isomer | relative enthalpy (kcal/mol) |
| --- | --- |
| CC(C)c1cocc1CO | 19.1 |
| CC(C)c1ccc(CO)o1 | 15.0 |
| CC(C)(C)c1ccc(O)o1 | 10.7 |
| COc1cocc1C(C)C | 28.8 |
| O=C(O)[C@]12CCCC[C@H]1C2 | 0.0 |
| CC(=O)O[C@]12CCC[C@H]1C2 | 10.7 |
| CCc1cc(C)oc1CO | 13.8 |
| CC(C)(C)c1cocc1O | 17.7 |

C6H8N2O2 (±0.2 kcal/mol):

| isomer | relative enthalpy (kcal/mol) |
| --- | --- |
| C/N=C(/C#N)COC(C)=O | 3.5 |
| C/N=C(\C#N)COC(C)=O | 0.0 |

C8H16O (±0.19 kcal/mol):

| isomer | relative enthalpy (kcal/mol) |
| --- | --- |
| CC(C)[C@H]1CCC[C@@H]1O | 0.3 |
| CC(C)[C@H]1CCC[C@H]1O | 0.0 |

C10H10F2O (±0.2 kcal/mol):

| isomer | relative enthalpy (kcal/mol) |
| --- | --- |
| FC(F)/C=C/OCc1ccccc1 | 0.0 |
| FC(F)/C=C\OCc1ccccc1 | 1.6 |

C7H5BrN2S (±0.5 kcal/mol):

| isomer | relative enthalpy (kcal/mol) |
| --- | --- |
| Brc1cc(-c2cccs2)n[nH]1 | 24.5 |
| Sc1ccc2nc(Br)[nH]c2c1 | 3.0 |
| Sc1nc2ccc(Br)cc2[nH]1 | 0.0 |

C11H11NO (±0.2 kcal/mol):

| isomer | relative enthalpy (kcal/mol) |
| --- | --- |
| N#CC/C=C\COc1ccccc1 | 2.4 |
| N#CC/C=C/COc1ccccc1 | 0.0 |